Conformers (calculated, gas phase, atoms numbered as in the SMILES, hydrogens last, ±0.4 kJ/mol):

**C[C@@H](c1cccc2cnncc12)[C@H]1CC[C@@H]2CNCN[C@@H]2C1**

conformer: shape, energy above the lowest (kJ/mol)
1: C1-C2-C3-C4 24°; C1-C2-C13-C14 -54°, 0.00
2: C1-C2-C3-C4 80°; C1-C2-C13-C14 56°, 0.16
3: C1-C2-C3-C4 48°; C1-C2-C13-C14 54°, 2.74
4: C1-C2-C3-C4 25°; C1-C2-C13-C14 -68°, 2.80
5: C1-C2-C3-C4 -112°; C1-C2-C13-C14 66°, 2.97

**C=CCc1cc(C#N)no1**

1: C1-C2-C3-C4 115°; C2-C3-C4-C5 -18°, 0.00
2: C1-C2-C3-C4 -2°; C2-C3-C4-C5 99°, 2.13
3: C1-C2-C3-C4 119°; C2-C3-C4-C5 110°, 2.58

**CP(C)(=O)Cc1cccs1**

1: C1-P2-C5-C6 171°; P2-C5-C6-C7 57°, 0.00
2: C1-P2-C5-C6 -54°; P2-C5-C6-C7 88°, 0.42
3: C1-P2-C5-C6 -60°; P2-C5-C6-C7 117°, 2.73

**C#C[C@@]1(Cl)CC[C@@](C)(C(=C)C(=O)O)C[C@@H](S(=O)(=O)c2nnno2)C1**

1: C6-C7-C9-C10 -1°; C7-C9-C11-O12 0°; C9-C11-O13-H35 -180°; C14-C15-S16-O17 -177°; C15-S16-C19-N20 -35°, 0.00
2: C6-C7-C9-C10 -123°; C7-C9-C11-O12 1°; C9-C11-O13-H35 -180°; C14-C15-S16-O17 -52°; C15-S16-C19-N20 11°, 3.82
3: C6-C7-C9-C10 128°; C7-C9-C11-O12 -8°; C9-C11-O13-H35 179°; C14-C15-S16-O17 78°; C15-S16-C19-N20 27°, 4.57
4: C6-C7-C9-C10 131°; C7-C9-C11-O12 -10°; C9-C11-O13-H35 178°; C14-C15-S16-O17 -177°; C15-S16-C19-N20 -44°, 4.95
5: C6-C7-C9-C10 -123°; C7-C9-C11-O12 4°; C9-C11-O13-H35 -179°; C14-C15-S16-O17 -177°; C15-S16-C19-N20 112°, 6.54

**C#C[C@@]1(Cl)CC[C@](C)(C(=C)C(=O)O)C[C@@H](S(=O)(=O)c2nnno2)C1**

1: C6-C7-C9-C10 113°; C7-C9-C11-O12 -4°; C9-C11-O13-H35 178°; C14-C15-S16-O17 177°; C15-S16-C19-N20 87°, 0.00
2: C6-C7-C9-C10 -134°; C7-C9-C11-O12 11°; C9-C11-O13-H35 -178°; C14-C15-S16-O17 -50°; C15-S16-C19-N20 9°, 3.46
3: C6-C7-C9-C10 -125°; C7-C9-C11-O12 7°; C9-C11-O13-H35 -179°; C14-C15-S16-O17 -57°; C15-S16-C19-N20 30°, 5.28
4: C6-C7-C9-C10 -124°; C7-C9-C11-O12 6°; C9-C11-O13-H35 -179°; C14-C15-S16-O17 -58°; C15-S16-C19-N20 -106°, 6.89
5: C6-C7-C9-C10 113°; C7-C9-C11-O12 5°; C9-C11-O13-H35 180°; C14-C15-S16-O17 179°; C15-S16-C19-N20 -4°, 7.87

**C=CO[C@@H](S)/C=C/OC(F)(F)F**

1: C1-C2-O3-C4 3°; C2-O3-C4-S5 79°; O3-C4-S5-H17 -72°; O3-C4-C6-C7 -4°; C6-C7-O8-C9 179°, 0.00
2: C1-C2-O3-C4 169°; C2-O3-C4-S5 68°; O3-C4-S5-H17 69°; O3-C4-C6-C7 -3°; C6-C7-O8-C9 175°, 1.15
3: C1-C2-O3-C4 2°; C2-O3-C4-S5 79°; O3-C4-S5-H17 -56°; O3-C4-C6-C7 125°; C6-C7-O8-C9 -178°, 2.70
4: C1-C2-O3-C4 -1°; C2-O3-C4-S5 75°; O3-C4-S5-H17 79°; O3-C4-C6-C7 124°; C6-C7-O8-C9 -180°, 3.59
5: C1-C2-O3-C4 3°; C2-O3-C4-S5 80°; O3-C4-S5-H17 -72°; O3-C4-C6-C7 -5°; C6-C7-O8-C9 0°, 5.03